Reaction enthalpies from bond strengths (calculated, isolated molecules, 298.15 K, bond dissociation enthalpies in kcal/mol, machine-learned potential, ±0.5 kcal/mol):

CC1=CCCS1(=O)=O + hydrogen peroxide (OO) → O=S1(=O)CCC=C1CO + water (O); broken C-H in CC1=CCCS1(=O)=O 90.2, O-O in hydrogen peroxide (OO) 50.1; formed C-O in O=S1(=O)CCC=C1CO 81.8, H-O in water (O) 118.6; ΔH 140.3 - 200.4 = -60.1 kcal/mol

C#CN1CCN(S(C)(=O)=O)CC1 + chloromethane (CCl) → dimethyl sulfone (CS(C)(=O)=O) + C#CN1CCN(Cl)CC1; broken S-N in C#CN1CCN(S(C)(=O)=O)CC1 71.7, C-Cl in chloromethane (CCl) 83.6; formed S-C in dimethyl sulfone (CS(C)(=O)=O) 72.3, N-Cl in C#CN1CCN(Cl)CC1 58.3; ΔH 155.3 - 130.6 = 24.7 kcal/mol

O=C(O)C(O)C(=O)OCF + chlorine (ClCl) → O=C(O)C(O)(Cl)C(=O)OCF + hydrogen chloride (Cl); broken C-H in O=C(O)C(O)C(=O)OCF 83.8, Cl-Cl in chlorine (ClCl) 57.8; formed C-Cl in O=C(O)C(O)(Cl)C(=O)OCF 62.9, H-Cl in hydrogen chloride (Cl) 103.0; ΔH 141.6 - 165.9 = -24.3 kcal/mol

CCc1ncc(O)cn1 + chloromethane (CCl) → methane (C) + CCc1ncc(O)c(Cl)n1; broken H-C in CCc1ncc(O)cn1 104.9, C-Cl in chloromethane (CCl) 83.6; formed H-C in methane (C) 104.7, C-Cl in CCc1ncc(O)c(Cl)n1 92.7; ΔH 188.5 - 197.4 = -8.9 kcal/mol

N#CCc1c2cc(C(F)(F)F)ccc2nc2ccnnc12 + chlorine (ClCl) → hydrogen chloride (Cl) + N#CCc1c2cc(C(F)(F)F)ccc2nc2cc(Cl)nnc12; broken H-C in N#CCc1c2cc(C(F)(F)F)ccc2nc2ccnnc12 112.0, Cl-Cl in chlorine (ClCl) 57.8; formed H-Cl in hydrogen chloride (Cl) 103.0, C-Cl in N#CCc1c2cc(C(F)(F)F)ccc2nc2cc(Cl)nnc12 94.7; ΔH 169.8 - 197.7 = -27.9 kcal/mol